Conformers (computed, gas phase, atoms numbered as in the SMILES, hydrogens last, ±0.1 kcal/mol)

COC(=O)CC(C)(C)c1nncc2cc(Cl)cnc12:

conformer,shape,energy above the lowest (kcal/mol)
1,C1-O2-C3-O4 1°; O2-C3-C5-C6 114°; C3-C5-C6-C7 -66°; C5-C6-C9-N10 -126°,0.00
2,C1-O2-C3-O4 1°; O2-C3-C5-C6 -142°; C3-C5-C6-C7 -174°; C5-C6-C9-N10 131°,0.18
3,C1-O2-C3-O4 -3°; O2-C3-C5-C6 -153°; C3-C5-C6-C7 174°; C5-C6-C9-N10 4°,0.43
4,C1-O2-C3-O4 3°; O2-C3-C5-C6 72°; C3-C5-C6-C7 59°; C5-C6-C9-N10 123°,0.43
5,C1-O2-C3-O4 3°; O2-C3-C5-C6 79°; C3-C5-C6-C7 62°; C5-C6-C9-N10 121°,0.45

C=CO[C@@H](Br)/C=C/C(F)(F)F:

conformer,shape,energy above the lowest (kcal/mol)
1,C1-C2-O3-C4 -6°; C2-O3-C4-Br5 78°; O3-C4-C6-C7 -1°; C6-C7-C8-F9 120°,0.00
2,C1-C2-O3-C4 -6°; C2-O3-C4-Br5 78°; O3-C4-C6-C7 130°; C6-C7-C8-F9 120°,0.72
3,C1-C2-O3-C4 -171°; C2-O3-C4-Br5 72°; O3-C4-C6-C7 -1°; C6-C7-C8-F9 121°,0.74
4,C1-C2-O3-C4 -173°; C2-O3-C4-Br5 71°; O3-C4-C6-C7 133°; C6-C7-C8-F9 1°,1.57
5,C1-C2-O3-C4 -153°; C2-O3-C4-Br5 -66°; O3-C4-C6-C7 123°; C6-C7-C8-F9 -1°,2.91

C=CO[C@@H](Br)/C=C\C(F)(F)F:

conformer,shape,energy above the lowest (kcal/mol)
1,C1-C2-O3-C4 -6°; C2-O3-C4-Br5 78°; O3-C4-C6-C7 139°; C6-C7-C8-F9 140°,0.00
2,C1-C2-O3-C4 -172°; C2-O3-C4-Br5 74°; O3-C4-C6-C7 139°; C6-C7-C8-F9 145°,0.80
3,C1-C2-O3-C4 -169°; C2-O3-C4-Br5 73°; O3-C4-C6-C7 144°; C6-C7-C8-F9 -108°,0.81
4,C1-C2-O3-C4 -151°; C2-O3-C4-Br5 -63°; O3-C4-C6-C7 135°; C6-C7-C8-F9 143°,2.52
5,C1-C2-O3-C4 5°; C2-O3-C4-Br5 159°; O3-C4-C6-C7 142°; C6-C7-C8-F9 153°,2.64